## Enthalpies of isomers, computed (isolated molecules, 298.15 K, ±0.2 kcal/mol)

### C12H17F3N6O

isomer	ΔH relative to the lowest isomer listed (kcal/mol)
C[C@H](O)n1nc(C(F)(F)F)nc1/N=N/[C@]12CC[C@H]1CCNC2	0.0
C[C@H](O)n1nc(C(F)(F)F)nc1/N=N/[C@@]12CC[C@@H]1CCNC2	0.9
C[C@H](O)n1nc(C(F)(F)F)nc1/N=N/[C@@]12CC[C@H]1CCNC2	7.1

### C7H7ClO

isomer	ΔH relative to the lowest isomer listed (kcal/mol)
C#CCC(=O)/C=C/CCl	0.0
C#CCC(=O)/C=C\CCl	1.2

### C6H6N2O3

isomer	ΔH relative to the lowest isomer listed (kcal/mol)
C=CO[C@H](C#N)/C=C/[N+](=O)[O-]	0.0
C=CO[C@H](C#N)/C=C\[N+](=O)[O-]	1.3